**Calculated enthalpies of isomers (gas phase, 298.15 K)**

**C8H8O3 (±2 kJ/mol)**

isomer: ΔH relative to the lowest isomer listed (kJ/mol)
- C#C[C@@H]1C[C@@H](C(C)=O)C(=O)O1: 62
- C#C[C@@H]1C[C@H](C(C)=O)OC1=O: 67
- O=CCCC(=O)c1ccco1: 0

**C7H11FN2 (±0.8 kJ/mol)**

- N#C[C@]1(N)CC[C@H](F)CC1: 3
- N#C[C@]1(N)CC[C@@H](F)CC1: 0